# Proton affinities, calculated (gas phase, 298.15 K, machine-learned potential, ±0.03 eV)

## COC(=O)CC(O)C[N+](=O)[O-]

| ion formed | atom | proton affinity (eV) |
| --- | --- | --- |
| COC(=[OH+])CC(O)C[N+](=O)[O-] | O | 8.836 |

## CN(C)c1cccc(C(=O)NCC(C)(C)C)c1

| ion formed | atom | proton affinity (eV) |
| --- | --- | --- |
| CN(C)c1cccc(C(=[OH+])NCC(C)(C)C)c1 | O | 9.801 |
| C[NH+](C)c1cccc(C(=O)NCC(C)(C)C)c1 | N | 9.779 |